Bonds broken and formed, computed (isolated molecules, 298.15 K, bond dissociation enthalpies in kJ/mol, from a machine-learned potential, ±2 kJ/mol)

CC(N)(C#N)c1ccc(Cl)cc1 + chlorine, ClCl → Clc1ccc(Cl)cc1 + CC(N)(Cl)C#N: ΔH -84 kJ/mol
  broken: C-C in CC(N)(C#N)c1ccc(Cl)cc1 361, Cl-Cl in chlorine, ClCl 242
  formed: C-Cl in Clc1ccc(Cl)cc1 406, C-Cl in CC(N)(Cl)C#N 281

Cc1ccc(-c2ccccc2)cc1C(N)=O + water, O → NC(=O)O + (4-methylphenyl)benzene, Cc1ccc(-c2ccccc2)cc1: ΔH -15 kJ/mol
  broken: C-C in Cc1ccc(-c2ccccc2)cc1C(N)=O 416, O-H in water, O 496
  formed: C-O in NC(=O)O 457, C-H in (4-methylphenyl)benzene, Cc1ccc(-c2ccccc2)cc1 470

FC1CCC1F + hydrogen bromide, Br → FC1CCC1Br + hydrogen fluoride, F: ΔH -23 kJ/mol
  broken: C-F in FC1CCC1F 487, Br-H in hydrogen bromide, Br 365
  formed: C-Br in FC1CCC1Br 305, F-H in hydrogen fluoride, F 570